## Bonds broken and formed (calculated, gas phase, 298.15 K, bond dissociation enthalpies in kJ/mol, ±2 kJ/mol)

NC(O)C(=O)OCC=O + OO (hydrogen peroxide) -> NC(O)C(=O)O + O=CCOO
Broken: C-O in NC(O)C(=O)OCC=O 422.4, O-O in OO (hydrogen peroxide) 209.5
Formed: C-O in NC(O)C(=O)O 467.2, O-O in O=CCOO 190.4
ΔH = 631.9 - 657.6 = -25.7 kJ/mol